## Calculated isomers (isolated molecules, 298.15 K)

### C5H9NO2S (±0.19 kcal/mol)

isomer: ΔH relative to the lowest isomer listed (kcal/mol)
- C#C[C@@](N)(O)C[S@@](C)=O: 0.0
- C#C[C@@](N)(O)C[S@](C)=O: 1.1

### C14H26N2 (±0.3 kcal/mol)

- C1CC[C@@H]2[C@@H]3CCN[C@@H]3CCCC[C@H]2NC1: 2.3
- C1CC[C@@H]2[C@@H]3CCN[C@H]3CCCC[C@@H]2NC1: 0.9
- C1CC[C@@H]2[C@@H]3CCN[C@H]3CCCC[C@H]2NC1: 0.0
- C1CC[C@@H]2[C@@H]3CCN[C@@H]3CCCC[C@@H]2NC1: 3.4

### C17H24N4O2 (±0.3 kcal/mol)

- C=C(C(=O)O[C@@H]1CCCCN[C@H]2CNCC[C@@H]21)c1ncccn1: 1.4
- C=C(C(=O)O[C@@H]1CCCCN[C@H]2CNCC[C@H]21)c1ncccn1: 1.0
- C=C(C(=O)O[C@@H]1CCCCN[C@@H]2CNCC[C@@H]21)c1ncccn1: 0.0
- C=C(C(=O)O[C@@H]1CCCCN[C@@H]2CNCC[C@H]21)c1ncccn1: 3.3

### C5H3F3N2O (±0.2 kcal/mol)

- N#C/C=N\C(=O)CC(F)(F)F: 0.8
- N#C/C=N/C(=O)CC(F)(F)F: 0.0

### C15H32FN3OS2Si (±0.3 kcal/mol)

- C[C@@H]1SCCCC[C@@H]1S[C@@H](N)[C@H]1CCN([Si](C)(C)C)[C@](N)(F)O1: 1.2
- C[C@@H]1SCCCC[C@@H]1S[C@H](N)[C@H]1CCN([Si](C)(C)C)[C@@](N)(F)O1: 1.3
- C[C@@H]1SCCCC[C@@H]1S[C@@H](N)[C@@H]1CCN([Si](C)(C)C)[C@](N)(F)O1: 2.0
- C[C@@H]1SCCCC[C@@H]1S[C@H](N)[C@@H]1CCN([Si](C)(C)C)[C@@](N)(F)O1: 0.0

### C6H7NO4 (±0.5 kcal/mol)

- COC(=O)c1cc(CO)on1: 0.0
- COC(=O)c1cc(OC)on1: 5.6
- COC(=O)c1cc(OC)no1: 4.9
- COc1cc(OC(C)=O)on1: 1.7

### C10H13NS (±0.2 kcal/mol)

- C/N=C(/S)CCc1ccccc1: 2.1
- C/N=C(\S)CCc1ccccc1: 0.0

### C5H10O4S (±0.5 kcal/mol)

- COCOC(=O)OCSC: 9.1
- CCC(=O)OCS(C)(=O)=O: 2.6
- CCOC(=O)CS(C)(=O)=O: 0.0
- COS(=O)(=O)OCC1CC1: 30.0
- CS(=O)(=O)/C=C/OCCO: 32.6
- CS(=O)(=O)OC/C=C\CO: 23.2